Computed heats of reaction (gas phase, 298.15 K, machine-learned potential, ±0.03 eV)

{"reaction": "N#CC1(O)CCC1C(F)(F)F ⇌ O=C1CCC1C(F)(F)F + hydrogen cyanide, C#N", "type": "reverse of the addition of hydrogen cyanide to the carbonyl group", "heat_of_reaction_ev": 0.452, "gibbs_energy_of_reaction_ev": -0.049}
{"reaction": "OC1CCC1C(F)(F)F ⇌ O=C1CCC1C(F)(F)F + hydrogen, [H][H]", "type": "reverse of the hydrogenation of the C=O bond", "heat_of_reaction_ev": 0.744, "gibbs_energy_of_reaction_ev": 0.354}
{"reaction": "O=C1C(Cl)CC1C(F)(F)F + hydrogen chloride, Cl ⇌ O=C1CCC1C(F)(F)F + chlorine, ClCl", "type": "reverse of the chlorination of a saturated carbon", "heat_of_reaction_ev": 1.157, "gibbs_energy_of_reaction_ev": 1.129}
{"reaction": "OC1(O)CCC1C(F)(F)F ⇌ O=C1CCC1C(F)(F)F + water, O", "type": "reverse of the hydration of the carbonyl group", "heat_of_reaction_ev": 0.282, "gibbs_energy_of_reaction_ev": -0.249}
{"reaction": "ON=C1CCC1C(F)(F)F + water, O ⇌ O=C1CCC1C(F)(F)F + hydroxylamine, NO", "type": "reverse of the oxime formation", "heat_of_reaction_ev": 0.398, "gibbs_energy_of_reaction_ev": 0.333}
{"reaction": "CC1CCC1=O + fluoroform, FC(F)F ⇌ O=C1CCC1C(F)(F)F + methane, C", "type": "reverse of the exchange of groups with methane", "heat_of_reaction_ev": -0.259, "gibbs_energy_of_reaction_ev": -0.184}
{"reaction": "O=C1CC(Cl)C1C(F)(F)F + hydrogen chloride, Cl ⇌ O=C1CCC1C(F)(F)F + chlorine, ClCl", "type": "reverse of the chlorination of a saturated carbon", "heat_of_reaction_ev": 1.193, "gibbs_energy_of_reaction_ev": 1.170}
{"reaction": "COC1(O)CCC1C(F)(F)F ⇌ O=C1CCC1C(F)(F)F + methanol, CO", "type": "reverse of the addition of methanol to the carbonyl group", "heat_of_reaction_ev": 0.470, "gibbs_energy_of_reaction_ev": -0.109}